Computed bond dissociation enthalpy by substituent (isolated molecules, 298.15 K, ±0.6 kcal/mol)

| substituent | molecule | product | bond dissociation enthalpy (kcal/mol) |
| --- | --- | --- | --- |
| phenyl | Cc1ccc(CC(N)(C#N)c2ccccc2)cc1 | Cc1ccc(C[C](C#N)c2ccccc2)cc1 + [NH2] | 69.7 |
| tert-butyl | Cc1ccc(CC(N)(C#N)C(C)(C)C)cc1 | Cc1ccc(C[C](C#N)C(C)(C)C)cc1 + [NH2] | 77.2 |
| chloromethyl | Cc1ccc(CC(N)(C#N)CCl)cc1 | Cc1ccc(C[C](C#N)CCl)cc1 + [NH2] | 78.7 |
| allyl | C=CCC(N)(C#N)Cc1ccc(C)cc1 | C=CC[C](C#N)Cc1ccc(C)cc1 + [NH2] | 78.8 |
| H | Cc1ccc(CC(N)C#N)cc1 | Cc1ccc(C[CH]C#N)cc1 + [NH2] | 79.4 |
| methoxymethyl | COCC(N)(C#N)Cc1ccc(C)cc1 | COC[C](C#N)Cc1ccc(C)cc1 + [NH2] | 79.6 |
| trifluoromethoxy | Cc1ccc(CC(N)(C#N)OC(F)(F)F)cc1 | Cc1ccc(C[C](C#N)OC(F)(F)F)cc1 + [NH2] | 82.6 |

| substituent | molecule | product | bond dissociation enthalpy (kcal/mol) |
| --- | --- | --- | --- |
| methylthio | COc1ccc(SC)s1 | COc1[c]cc(SC)s1 + [H] | 115.9 |
| mercapto | COc1ccc(S)s1 | COc1[c]cc(S)s1 + [H] | 116.0 |
| H | COc1cccs1 | COc1[c]ccs1 + [H] | 116.2 |
| hydroxymethyl | COc1ccc(CO)s1 | COc1[c]cc(CO)s1 + [H] | 116.2 |
| vinyl | C=Cc1ccc(OC)s1 | C=Cc1c[c]c(OC)s1 + [H] | 116.3 |
| carboxy | COc1ccc(C(=O)O)s1 | COc1[c]cc(C(=O)O)s1 + [H] | 116.4 |
| ethynyl | C#Cc1ccc(OC)s1 | C#Cc1c[c]c(OC)s1 + [H] | 116.4 |
| trifluoromethyl | COc1ccc(C(F)(F)F)s1 | COc1[c]cc(C(F)(F)F)s1 + [H] | 116.9 |